Calculated positions (nm) and forces (kJ/mol/nm, ±9), distorted molecules. Atoms in the order of the SMILES, hydrogens last

COC/C=N\C(=O)CN(C)C

Energy above the relaxed shape: 160.8 kJ/mol

atom x y z Fx Fy Fz
C1 -0.0040 -0.1887 0.1826 -11 -35 43
O2 0.0942 -0.1364 0.0952 40 -21 37
C3 0.1445 -0.2336 0.0074 -264 497 -313
C4 0.1890 -0.1689 -0.1210 -2390 4919 -2743
N5 0.1273 -0.0456 -0.1846 7057 -8561 985
C6 0.0242 -0.0025 -0.1196 -3143 2727 1152
O7 -0.0863 -0.0501 -0.1317 -850 -461 396
C8 0.0547 0.1354 -0.0631 -228 335 605
N9 -0.0560 0.2116 -0.0116 -42 69 94
C10 -0.1529 0.2503 -0.1126 -9 12 2
C11 -0.1187 0.1515 0.1048 -4 -3 -38
H12 0.0362 -0.2714 0.2419 -6 17 -10
H13 -0.0909 -0.2231 0.1262 -9 9 -12
H14 -0.0336 -0.1081 0.2491 3 -7 -13
H15 0.2286 -0.2871 0.0526 62 23 -57
H16 0.0675 -0.3077 -0.0177 -1 3 -5
H17 0.2710 -0.2173 -0.1736 -172 467 -194
H18 0.1291 0.1212 0.0156 3 49 24
H19 0.1035 0.1920 -0.1429 -64 -45 27
H20 -0.2215 0.3231 -0.0692 9 -16 -12
H21 -0.1010 0.2984 -0.1956 -1 -6 13
H22 -0.2109 0.1661 -0.1516 0 -5 -7
H23 -0.1887 0.2229 0.1479 -7 9 11
H24 -0.1730 0.0590 0.0818 12 15 5
H25 -0.0422 0.1296 0.1793 12 7 7

Bond to hydrogen, length, relaxed length, force on H away from its neighbour:
C1–H12 0.1094 0.1094 -20
C1–H13 0.1092 0.1092 11
C1–H14 0.1086 0.1086 -14
C3–H15 0.1094 0.1094 13
C3–H16 0.1098 0.1098 0
C4–H17 0.1088 0.1088 -244
C8–H18 0.1092 0.1092 13
C8–H19 0.1093 0.1093 -72
C10–H20 0.1090 0.1090 -21
C10–H21 0.1091 0.1091 -13
C10–H22 0.1094 0.1094 6
C11–H23 0.1089 0.1089 15
C11–H24 0.1097 0.1097 -20
C11–H25 0.1090 0.1090 12

COc1ccc(/C=C/c2ccc(F)cc2)cc1

Energy above the relaxed shape: 340.1 kJ/mol

atom x y z Fx Fy Fz
C1 0.4968 -0.2466 -0.2432 -4077 1912 4091
O2 0.3492 -0.2479 -0.2776 1813 1071 2159
C3 0.2686 -0.1724 -0.1836 -1976 -5240 -8089
C4 0.3064 -0.1079 -0.0812 4551 3676 6200
C5 0.2194 -0.0358 0.0010 -3109 -1746 -3395
C6 0.0800 -0.0415 -0.0438 3147 3133 6208
C7 -0.0088 0.0284 0.0515 -4369 169 -2578
C8 -0.1489 0.0453 0.0272 3090 -1004 -319
C9 -0.2379 0.1166 0.1130 -2978 450 582
C10 -0.2007 0.1819 0.2305 -2577 -1129 -2967
C11 -0.2944 0.2487 0.3025 -2113 2743 3503
C12 -0.4313 0.2515 0.2764 3624 -4811 -6693
F13 -0.5199 0.3087 0.3390 -3335 2839 3344
C14 -0.4758 0.1775 0.1494 -1791 3643 5012
C15 -0.3861 0.1189 0.0799 6224 -3252 -3376
C16 0.0473 -0.1089 -0.1508 -4209 -2871 -5193
C17 0.1345 -0.1818 -0.2300 1228 1174 1268
H18 0.5106 -0.2962 -0.1408 -59 686 -1419
H19 0.5279 -0.1420 -0.2407 182 -201 81
H20 0.5415 -0.2965 -0.3151 1953 -2323 -3229
H21 0.4158 -0.1039 -0.0536 -1251 -161 -374
H22 0.2401 0.0195 0.0861 808 714 1279
H23 0.0271 0.0884 0.1310 873 -12 655
H24 -0.1923 0.0007 -0.0643 253 186 672
H25 -0.1037 0.1813 0.2536 3346 244 1237
H26 -0.2669 0.3126 0.3926 -40 -1023 -1087
H27 -0.5776 0.1819 0.1175 -532 -6 165
H28 -0.4061 0.0597 -0.0123 -261 657 689
H29 -0.0624 -0.1140 -0.1890 1728 314 967
H30 0.1138 -0.2320 -0.3248 -144 170 609

Bond to hydrogen, length, relaxed length, force on H away from its neighbour:
C1–H18 0.1146 0.1091 -1572
C1–H19 0.1092 0.1091 -139
C1–H20 0.0983 0.1084 4430
C4–H21 0.1129 0.1078 -1309
C5–H22 0.1036 0.1082 1593
C7–H23 0.1059 0.1084 781
C8–H24 0.1107 0.1084 -730
C10–H25 0.0997 0.1080 3540
C11–H26 0.1138 0.1080 -1444
C14–H27 0.1068 0.1079 458
C15–H28 0.1114 0.1081 -873
C16–H29 0.1163 0.1080 -1962
C17–H30 0.1093 0.1081 -579